Geometry (calculated, isolated molecules, Å, at the energy minimum)

17
C5H6N4O2
C -0.8765 0.3909 -1.0019
N 0.4154 0.1578 -0.7457
H -0.1617 -0.6454 2.4537
H -0.8846 0.0589 -3.0876
H -3.0290 0.8495 -1.7050
C -0.3420 -0.3467 1.4367
O 1.9532 -1.0695 2.8635
C 2.1316 -0.4645 0.7223
N -1.8750 0.2757 -0.1367
N -1.6013 -0.0999 1.1119
O -2.6151 1.0340 -2.5569
C -1.2393 0.8251 -2.3935
H 2.5820 -1.3475 3.5339
H -0.6849 1.7413 -2.6129
C 0.6984 -0.2210 0.4953
H 2.7596 -0.2899 -0.1405
N 2.7692 -0.8489 1.7632
SMILES: OCc1nncc(/C=N\O)n1

25
C8H15NSi
C -0.3889 2.2665 2.1850
C 1.8913 -1.9066 -0.3226
H -1.1399 2.0996 -1.7414
H 2.8041 -1.3119 -0.3453
Si -0.7019 1.3573 0.5830
H 2.5923 -3.2074 -1.9167
C -2.2135 0.2755 0.7411
H -2.0996 -0.4567 1.5414
C 0.7771 0.2929 0.1864
H -3.0905 0.8828 0.9699
H 0.5084 2.8839 2.1201
H 2.0145 -2.6798 0.4384
H 1.7559 0.7610 0.0793
H -2.4184 -0.2668 -0.1828
C 0.5348 -3.4420 -1.7265
H -1.2265 2.9222 2.4281
H -0.2309 -1.5504 0.1118
H -0.2562 1.5698 3.0132
H 1.6312 -1.8407 -2.4727
C 1.7242 -2.5905 -1.6876
C -0.9409 2.5992 -0.7928
C 0.7214 -1.0346 0.0183
H -1.7816 3.2609 -0.5783
N -0.4122 -4.1052 -1.7270
H -0.0540 3.2211 -0.9223
SMILES: C[Si](C)(C)/C=C/CCC#N

20
C9H7NO2S
H 1.2099 2.6992 0.5940
S -2.0828 -2.3607 -0.2767
C -3.4728 -0.4537 0.7050
H 2.7194 3.5590 0.5214
C 1.9771 0.4524 -0.3331
C -1.2892 -0.8644 0.0296
C 2.8228 1.6409 -0.1371
N 2.1933 2.7138 0.4046
H 0.9131 -2.5456 -1.0942
C 2.2740 -0.7765 -0.8284
H -1.8583 1.0613 0.8161
O 4.0012 1.6303 -0.4410
H 3.2425 -1.0867 -1.1766
O 0.6564 0.5184 0.0186
C 0.1137 -0.6979 -0.2620
H -4.4486 -2.3843 0.2963
C 1.0654 -1.5268 -0.7834
H -4.3012 0.1139 1.0987
C -2.1584 0.0593 0.5535
C -3.5774 -1.7519 0.2949
SMILES: NC(=O)c1ccc(-c2cccs2)o1

24
C7H15ClO
H -1.0088 -0.8541 -1.7277
Cl 1.0982 1.7941 -0.2927
C -0.5264 0.1294 -1.7588
H -0.6846 -0.1606 2.9200
H -2.1097 1.0358 -2.9038
H 0.9269 1.1128 -3.0212
H -1.3695 -0.7661 0.6197
H -1.3561 0.9810 0.8713
H -1.1638 2.1837 -1.9566
O 0.7609 -1.3026 1.9949
H -0.0685 -0.0798 -3.8576
C 1.5043 -1.5412 3.1668
H 2.0267 -2.4842 3.0357
C -0.7218 0.0985 0.7861
H 1.2359 -0.6088 -2.7914
H 0.9680 -0.5312 -0.3668
H -2.3597 1.1531 -1.1656
H 0.6992 0.7408 2.2741
C -1.6053 1.1876 -1.9502
C 0.1949 0.2323 -0.4175
C 0.4522 0.1371 -2.9255
H 0.8491 -1.6117 4.0408
C 0.0241 -0.1013 2.0856
H 2.2339 -0.7447 3.3404
SMILES: COCC[C@H](Cl)C(C)C

16
C6H7NOS
H -0.1631 -2.9303 1.3561
H 0.9234 0.6308 -1.5389
H -1.9207 3.7781 -1.7753
H -0.5415 -2.2499 -0.2949
C -0.7895 1.9750 -0.9746
S -0.9179 3.0799 -2.3205
H 2.1869 -2.0256 1.1686
O -1.1830 1.0244 0.9139
C 0.0417 -2.1790 0.6099
H 1.7920 -1.3726 -0.4827
C 1.4342 -1.6400 0.4999
C 0.3583 -0.7843 1.1029
H 0.3726 -0.6438 2.1736
C 0.1484 0.9138 -0.8513
N -1.5842 2.0614 0.0620
C -0.1574 0.3621 0.3512
SMILES: Sc1cc(C2CC2)on1

18
C4H7BO5S
O -0.3092 -4.3073 -0.6297
H 1.3613 1.2451 -0.3942
O 0.0745 2.6170 2.1613
O 1.3641 3.9518 0.7268
H 0.3004 2.3737 -1.2235
H -0.6544 -2.4787 1.1044
B 0.6165 2.8378 0.9339
H -1.9176 -1.8108 0.0513
C -0.8643 -2.0840 0.1130
H 1.4439 4.4856 1.5202
C 0.4516 1.8438 -0.2853
O -0.6910 -2.7031 -2.1517
S -0.8834 0.6533 -0.0722
C -0.5773 -3.1691 -0.8946
H -0.4493 1.8119 2.1883
O 1.2055 -0.9545 -0.2894
C 0.0173 -0.8710 -0.1185
H -0.4887 -3.4414 -2.7401
SMILES: O=C(O)CC(=O)SCB(O)O